A distorted molecule: calculated positions (Å), relaxed positions (Å), forces (kcal/mol/Å, ±0.2) and work on the way back, half of force times distance (kcal/mol); atoms in the order of the SMILES, hydrogens last

CS/C=N\CC(F)F

atom x y z x0 y0 z0 Fx Fy Fz work
C1 1.815 2.557 0.659 1.800 2.562 0.658 -9.3 -7.5 -13.6 0.1
S2 1.333 1.033 -0.188 1.346 1.044 -0.202 14.0 1.2 -6.4 0.1
C3 -0.257 0.790 0.481 -0.261 0.812 0.471 33.9 15.2 -8.4 0.1
N4 -1.011 -0.164 0.260 -1.031 -0.168 0.243 -23.5 -59.5 -27.1 0.6
C5 -0.505 -1.222 -0.672 -0.549 -1.204 -0.647 -92.9 35.7 10.3 2.5
C6 -1.422 -2.415 -0.551 -1.452 -2.403 -0.538 -16.0 19.8 18.0 0.5
F7 -1.300 -2.986 0.683 -1.289 -3.004 0.666 8.4 -3.0 -5.2 0.1
F8 -1.094 -3.301 -1.485 -1.107 -3.312 -1.489 9.2 -23.3 -13.4 0.1
H9 2.786 2.823 0.299 2.789 2.834 0.300 13.2 1.4 -6.4 0.0
H10 1.134 3.352 0.402 1.104 3.363 0.420 -5.4 4.9 2.3 0.1
H11 1.879 2.386 1.706 1.843 2.399 1.731 -1.9 -0.2 18.5 0.3
H12 -0.583 1.559 1.107 -0.598 1.606 1.134 -11.5 29.2 25.0 1.1
H13 -0.566 -0.849 -1.686 -0.565 -0.854 -1.682 3.4 1.2 -6.0 0.0
H14 0.429 -1.507 -0.424 0.473 -1.519 -0.408 76.9 -21.9 16.0 2.0
H15 -2.484 -2.194 -0.647 -2.506 -2.158 -0.655 1.5 6.9 -3.6 0.1

Sum of the work: 7.7 kcal/mol. Energy above the relaxed shape: 7.3 kcal/mol